**Reaction enthalpies from bond strengths, computed (isolated molecules, 298.15 K, bond dissociation enthalpies in kJ/mol, from a machine-learned potential, ±2 kJ/mol)**

C=CCC(C=O)=NO + ammonia (N) → formamide (NC=O) + C=CCC=NO; broken C-C in C=CCC(C=O)=NO 381, N-H in ammonia (N) 449; formed C-N in formamide (NC=O) 416, C-H in C=CCC=NO 438; ΔH 830 - 854 = -24 kJ/mol